**Conformers, computed (isolated molecules, atoms numbered as in the SMILES, hydrogens last, ±0.4 kJ/mol)**

COC(=O)[C@H]1N[C@@H]1c1ccncc1

conformer	shape	relative energy (kJ/mol)
1	C1-O2-C3-O4 0°; O2-C3-C5-N6 160°; N6-C7-C8-C9 170°	0.00
2	C1-O2-C3-O4 1°; O2-C3-C5-N6 -20°; N6-C7-C8-C9 170°	8.03
3	C1-O2-C3-O4 0°; O2-C3-C5-N6 143°; N6-C7-C8-C9 -35°	19.37

CO[C@H]1N[C@@H]1C#N

conformer	shape	relative energy (kJ/mol)
1	C1-O2-C3-N4 77°	0.00
2	C1-O2-C3-N4 -158°	4.54
3	C1-O2-C3-N4 87°	5.69

CO[C@H]1N[C@H]1C1CC1

conformer	shape	relative energy (kJ/mol)
1	C1-O2-C3-N4 83°; N4-C5-C6-C7 -95°	0.00
2	C1-O2-C3-N4 -159°; N4-C5-C6-C7 -165°	0.02

CO[C@H]1N[C@@H]1C=O

conformer	shape	relative energy (kJ/mol)
1	C1-O2-C3-N4 77°; N4-C5-C6-O7 -14°	0.00
2	C1-O2-C3-N4 -159°; N4-C5-C6-O7 -15°	3.84
3	C1-O2-C3-N4 -159°; N4-C5-C6-O7 159°	10.88
4	C1-O2-C3-N4 87°; N4-C5-C6-O7 157°	12.37

CO[C@H]1N[C@@H]1CC(=O)O

conformer	shape	relative energy (kJ/mol)
1	C1-O2-C3-N4 87°; N4-C5-C6-C7 -39°; C5-C6-C7-O8 -143°; C6-C7-O9-H18 -10°; hydrogen bond O9-H···N4 1.78 Å	0.00
2	C1-O2-C3-N4 -157°; N4-C5-C6-C7 -157°; C5-C6-C7-O8 3°; C6-C7-O9-H18 -180°	1.25
3	C1-O2-C3-N4 73°; N4-C5-C6-C7 63°; C5-C6-C7-O8 -95°; C6-C7-O9-H18 -176°	4.46
4	C1-O2-C3-N4 -158°; N4-C5-C6-C7 84°; C5-C6-C7-O8 15°; C6-C7-O9-H18 -178°	4.54
5	C1-O2-C3-N4 -159°; N4-C5-C6-C7 -156°; C5-C6-C7-O8 -114°; C6-C7-O9-H18 -180°	6.73

CO[C@H]1N[C@H]1CF

conformer	shape	relative energy (kJ/mol)
1	C1-O2-C3-N4 76°; N4-C5-C6-F7 -88°	0.00
2	C1-O2-C3-N4 -157°; N4-C5-C6-F7 159°	2.31
3	C1-O2-C3-N4 -162°; N4-C5-C6-F7 160°	6.72
4	C1-O2-C3-N4 84°; N4-C5-C6-F7 -76°	7.54
5	C1-O2-C3-N4 84°; N4-C5-C6-F7 166°	9.69